**Calculated bonds broken and formed (gas phase, 298.15 K, bond dissociation enthalpies in kcal/mol, machine-learned potential, ±0.5 kcal/mol)**

CC1CCOCC1 + N → NC1CCOCC1 + C: ΔH 3.2 kcal/mol
  broken: C-C in CC1CCOCC1 87.3, N-H in N 107.2
  formed: C-N in NC1CCOCC1 86.6, C-H in C 104.7

NN1CCN(N)CC1 + N → NN + NN1CCNCC1: ΔH 10.8 kcal/mol
  broken: N-N in NN1CCN(N)CC1 64.5, N-H in N 107.2
  formed: N-N in NN 65.4, N-H in NN1CCNCC1 95.5

CC(C)N1C=CCC1 + O → CC(C)(O)N1C=CCC1 + [H][H]: ΔH 11.8 kcal/mol
  broken: C-H in CC(C)N1C=CCC1 90.3, O-H in O 118.6
  formed: C-O in CC(C)(O)N1C=CCC1 93.0, H-H in [H][H] 104.1